# Bonds broken and formed, computed (isolated molecules, 298.15 K, bond dissociation enthalpies in kJ/mol, ±2 kJ/mol)

Nc1cscc1C=O + ammonia (N) -> Nc1cscc1N + formaldehyde (C=O); broken C-C in Nc1cscc1C=O 441.2, N-H in ammonia (N) 448.6; formed C-N in Nc1cscc1N 442.4, C-H in formaldehyde (C=O) 368.5; ΔH 889.8 - 810.9 = 78.9 kJ/mol